Bonds broken and formed, computed (gas phase, 298.15 K, bond dissociation enthalpies in kJ/mol, from a machine-learned potential, ±1.9 kJ/mol)

C#CCPC(C)C + Cl → C#CCl + CPC(C)C
Broken: C-C in C#CCPC(C)C 507.3, Cl-H in Cl 431.1
Formed: C-Cl in C#CCl 458.6, C-H in CPC(C)C 407.7
ΔH = 938.4 - 866.3 = 72.1 kJ/mol